**Bonds broken and formed, calculated (gas phase, 298.15 K, bond dissociation enthalpies in kJ/mol, from a machine-learned potential, ±2 kJ/mol)**

O=CC1CCCC(S)C1 + CCl -> CS + O=CC1CCCC(Cl)C1
Broken: S-C in O=CC1CCCC(S)C1 312.3, C-Cl in CCl 349.7
Formed: S-C in CS 311.1, C-Cl in O=CC1CCCC(Cl)C1 359.6
ΔH = 662.0 - 670.7 = -8.7 kJ/mol

O=P(O)(O)C1CCCC(C2CC2)C1 + Cl -> ClC1CC1 + O=P(O)(O)C1CCCCC1
Broken: C-C in O=P(O)(O)C1CCCC(C2CC2)C1 413.5, Cl-H in Cl 431.1
Formed: C-Cl in ClC1CC1 383.8, C-H in O=P(O)(O)C1CCCCC1 415.2
ΔH = 844.6 - 799.0 = 45.6 kJ/mol